# Enthalpies of isomers, computed (isolated molecules, 298.15 K)

## C3H6O3S (±0.7 kJ/mol)

isomer: relative enthalpy (kJ/mol)
- O=C[C@H](O)[C@H](O)S: 0.7
- O=C[C@H](O)[C@@H](O)S: 0.0

## C6H10O2S (±0.8 kJ/mol)

- CS/C=C\OC[C@H]1CO1: 2.8
- CS/C=C/OC[C@H]1CO1: 0.0

## C10H11NO4S (±3 kJ/mol)

- CC(=O)CNS(=O)(=O)c1cccc(C=O)c1: 18.0
- C=CCNS(=O)(=O)c1cccc(C(=O)O)c1: 0.0

## C8H8F3NO4 (±1.1 kJ/mol)

- CC(=O)C[C@H]1C(=O)NC(=O)[C@H]1OC(F)(F)F: 7.6
- CC(=O)C[C@H]1C(=O)NC(=O)[C@@H]1OC(F)(F)F: 0.0

## C11H7F3S (±3 kJ/mol)

- FC(F)(F)c1ccc(-c2ccccc2)s1: 38.0
- FC(F)(F)c1cccc2ccc(S)cc12: 0.0

## C6H5N3OS (±2 kJ/mol)

- C#Cc1nnc(S)nc1CO: 317.7
- CSc1ncnn1C#CC=O: 312.9
- Cc1nc2nonc2cc1S: 267.9
- C#COc1ncnc(SC)n1: 258.0
- C#Cc1nnsc1NC(C)=O: 228.5
- ONc1snc2ncccc12: 220.6
- CC(=O)n1ncnc1C#CS: 209.8
- [N-]=[N+]=NC(=O)Cc1cccs1: 180.8
- CSc1nc2ncncc2o1: 60.4
- CC(=O)Nc1csc(C#N)n1: 13.1
- CC(=O)Nc1nc(C#N)cs1: 0.0

## C9H12O2 (±0.9 kJ/mol)

- OC\C=C/C=C/C=C/[C@H]1CO1: 9.6
- OC/C=C/C=C/C=C\[C@H]1CO1: 6.6
- OC/C=C/C=C\C=C\[C@H]1CO1: 6.4
- OC/C=C/C=C/C=C/[C@H]1CO1: 0.0

## C17H25N3O (±1.3 kJ/mol)

- CC(=O)Nc1ccccc1N[C@H]1CN[C@H]2CCCC[C@H]2C1: 18.2
- CC(=O)Nc1ccccc1N[C@H]1CN[C@@H]2CCCC[C@@H]2C1: 6.4
- CC(=O)Nc1ccccc1N[C@H]1CN[C@@H]2CCCC[C@H]2C1: 0.0